## Computed proton affinities (gas phase, 298.15 K, ±0.02 eV)

### CSc1ccc(OC(C)=O)[nH]1

{"ion_formed": "C[SH+]c1ccc(OC(C)=O)[nH]1", "atom": "S", "proton_affinity_ev": 8.808}
{"ion_formed": "CSc1ccc(OC(C)=[OH+])[nH]1", "atom": "O", "proton_affinity_ev": 8.402}

### O=C1CC([N+](=O)[O-])CCN1CO

{"ion_formed": "O=[N+]([O-])C1CCN(CO)C(=[OH+])C1", "atom": "O", "proton_affinity_ev": 9.185}